# Calculated conformers (gas phase, atoms numbered as in the SMILES, hydrogens last, ±0.4 kJ/mol)

## CCO[C@]12CCN[C@]1(OCC)CCCO2

conformer	shape	ΔE (kJ/mol)
1	C1-C2-O3-C4 -165°; C2-O3-C4-C5 -70°; N7-C8-O9-C10 -68°; C8-O9-C10-C11 164°; O3 on C4 axial; C5 on C4 equatorial; N7 on C8 equatorial; O9 on C8 axial	0.00
2	C1-C2-O3-C4 -59°; C2-O3-C4-C5 -50°; N7-C8-O9-C10 -68°; C8-O9-C10-C11 163°; O3 on C4 axial; C5 on C4 equatorial; N7 on C8 equatorial; O9 on C8 axial	9.91
3	C1-C2-O3-C4 -166°; C2-O3-C4-C5 -69°; N7-C8-O9-C10 -37°; C8-O9-C10-C11 -68°; O3 on C4 axial; C5 on C4 equatorial; N7 on C8 equatorial; O9 on C8 axial	10.48

## CCO[C@]12CCN[C@@]1(OCC)CCCO2

conformer	shape	ΔE (kJ/mol)
1	C1-C2-O3-C4 -176°; C2-O3-C4-C5 -57°; N7-C8-O9-C10 -49°; C8-O9-C10-C11 -174°	0.00
2	C1-C2-O3-C4 176°; C2-O3-C4-C5 23°; N7-C8-O9-C10 54°; C8-O9-C10-C11 -117°; O3 on C4 axial; C5 on C4 equatorial; N7 on C8 axial; O9 on C8 equatorial	3.73
3	C1-C2-O3-C4 -159°; C2-O3-C4-C5 -64°; N7-C8-O9-C10 -35°; C8-O9-C10-C11 -155°	9.38
4	C1-C2-O3-C4 -74°; C2-O3-C4-C5 -45°; N7-C8-O9-C10 80°; C8-O9-C10-C11 -71°; O3 on C4 axial; C5 on C4 equatorial; N7 on C8 axial; O9 on C8 equatorial	9.95
5	C1-C2-O3-C4 -158°; C2-O3-C4-C5 61°; N7-C8-O9-C10 57°; C8-O9-C10-C11 126°; O3 on C4 axial; C5 on C4 equatorial; N7 on C8 axial; O9 on C8 equatorial	10.49

## CCO[C@@]12CCN[C@@H]1NCC2

conformer	shape	ΔE (kJ/mol)
1	C1-C2-O3-C4 162°; C2-O3-C4-C5 -179°	0.00
2	C1-C2-O3-C4 -180°; C2-O3-C4-C5 69°	1.20
3	C1-C2-O3-C4 180°; C2-O3-C4-C5 179°	4.95
4	C1-C2-O3-C4 159°; C2-O3-C4-C5 -175°	7.92
5	C1-C2-O3-C4 -180°; C2-O3-C4-C5 65°	9.95

## CCO[C@]12CCN[C@H]1SCNC2

conformer	shape	ΔE (kJ/mol)
1	C1-C2-O3-C4 -169°; C2-O3-C4-C5 54°; O3 on C4 equatorial; C5 on C4 axial; N7 on C8 equatorial	0.00
2	C1-C2-O3-C4 -166°; C2-O3-C4-C5 74°; O3 on C4 axial; C5 on C4 equatorial; N7 on C8 axial	2.74
3	C1-C2-O3-C4 -161°; C2-O3-C4-C5 177°; O3 on C4 equatorial; C5 on C4 axial; N7 on C8 equatorial	6.24
4	C1-C2-O3-C4 114°; C2-O3-C4-C5 63°; O3 on C4 axial; C5 on C4 equatorial; N7 on C8 axial	7.53
5	C1-C2-O3-C4 168°; C2-O3-C4-C5 -74°; O3 on C4 equatorial; C5 on C4 axial; N7 on C8 equatorial	9.46